Computed dissociation curves (isolated molecules, molecules kept rigid in the shapes that they have in contact, zero with the same shapes far apart, ±0.1 kcal/mol):

N#CCC(F)F and CC, N···C

| distance (Å) | interaction energy (kcal/mol) |
| --- | --- |
| 3.23 | -0.8 |
| 3.43 | -1.7 |
| 3.63 | -1.9 |
| 3.83 | -1.8 |
| 4.03 | -1.6 |
| 4.33 | -1.2 |
| 4.63 | -0.9 |
| 5.13 | -0.5 |
| 5.63 | -0.3 |
| 6.63 | -0.1 |
| 7.63 | -0.1 |
| 9.63 | 0.0 |

CS[C@@H]1C=C1[SiH3] and Br, S···Br

| distance (Å) | interaction energy (kcal/mol) |
| --- | --- |
| 3.21 | -2.9 |
| 3.41 | -6.0 |
| 3.61 | -6.7 |
| 3.81 | -6.3 |
| 4.01 | -5.5 |
| 4.31 | -4.2 |
| 4.61 | -3.0 |
| 5.11 | -1.7 |
| 5.61 | -1.0 |
| 6.61 | -0.4 |
| 7.61 | -0.2 |
| 9.61 | 0.0 |

CC#N and CCCC, C···C

| distance (Å) | interaction energy (kcal/mol) |
| --- | --- |
| 3.16 | -1.0 |
| 3.36 | -2.2 |
| 3.56 | -2.4 |
| 3.76 | -2.3 |
| 3.96 | -2.0 |
| 4.26 | -1.5 |
| 4.56 | -1.1 |
| 5.06 | -0.6 |
| 5.56 | -0.4 |
| 6.56 | -0.1 |
| 7.56 | -0.1 |
| 9.56 | 0.0 |

O=C(O)C=S and CC=O, C···O

| distance (Å) | interaction energy (kcal/mol) |
| --- | --- |
| 2.40 | -2.8 |
| 2.60 | -5.6 |
| 2.80 | -6.2 |
| 3.00 | -5.9 |
| 3.20 | -5.2 |
| 3.50 | -4.0 |
| 3.80 | -3.1 |
| 4.30 | -2.0 |
| 4.80 | -1.3 |
| 5.80 | -0.7 |
| 6.80 | -0.4 |
| 8.80 | -0.2 |

NCOC=O and CCO, O···H

| distance (Å) | interaction energy (kcal/mol) |
| --- | --- |
| 1.52 | -2.1 |
| 1.72 | -5.8 |
| 1.92 | -6.6 |
| 2.12 | -6.2 |
| 2.32 | -5.4 |
| 2.62 | -4.1 |
| 2.92 | -3.0 |
| 3.42 | -1.7 |
| 3.92 | -1.1 |
| 4.92 | -0.5 |
| 5.92 | -0.2 |
| 7.92 | -0.1 |

N[C@@](O)(F)CCl and O=c1cc[nH]c(=O)[nH]1, H···O

| distance (Å) | interaction energy (kcal/mol) |
| --- | --- |
| 1.69 | -5.0 |
| 1.89 | -9.6 |
| 2.09 | -10.6 |
| 2.29 | -10.0 |
| 2.49 | -8.9 |
| 2.79 | -6.9 |
| 3.09 | -5.3 |
| 3.59 | -3.3 |
| 4.09 | -2.1 |
| 5.09 | -0.9 |
| 6.09 | -0.4 |
| 8.09 | -0.2 |